**Calculated reaction thermochemistry (isolated molecules, 298.15 K, from a machine-learned potential, ±0.03 eV)**

reaction	heat of reaction (eV)	ΔG (eV)	log10 K
FC(F)(F)OC1CCO1 + ClCl → FC(F)(F)OC1CC(Cl)O1 + Cl	-1.390	-1.343	22.7
N#CC=CC[SiH3] + C → C#N + CC=CC[SiH3]	0.476	0.444	-7.5
CC(=O)CCCCCCO + NO → CC(CCCCCCO)=NO + O	-0.455	-0.372	6.3
NCC(O)CCO + C → CCN + OCCCO	0.438	0.326	-5.5
NC(=O)c1ccnc(F)c1 + C → Cc1ccnc(F)c1 + NC=O	0.241	0.108	-1.8
CSc1ccc(C2CC2)nc1 + [H][H] → CSc1ccc(C(C)C)nc1	-1.523	-1.199	20.3
CC(C)c1cccc(C=CCC#N)c1 + O → CC(C)c1cccc(CC(O)CC#N)c1	-0.471	0.049	-0.8
C=CCC=Cc1cccc(C(C)(C)C)c1 + ClCl → C=CCC=Cc1ccc(Cl)c(C(C)(C)C)c1 + Cl	-1.133	-1.098	18.6